**Isomers, computed (isolated molecules, 298.15 K, ±0.2 kcal/mol)**

C9H18NOP:

isomer	relative enthalpy (kcal/mol)
C=C[C@H](O/C=C/P(C)C)N(C)C	0.0
C=C[C@H](O/C=C\P(C)C)N(C)C	0.8

C8H14O2:

isomer	relative enthalpy (kcal/mol)
C/C(=C/CC(=O)O)C(C)C	0.3
C/C(=C\CC(=O)O)C(C)C	0.0

C10H14O3:

isomer	relative enthalpy (kcal/mol)
COC(=O)CC(=O)/C=C/CC1CC1	0.0
COC(=O)CC(=O)/C=C\CC1CC1	2.5